**Reaction enthalpies from bond strengths, computed (gas phase, 298.15 K, bond dissociation enthalpies in kJ/mol, machine-learned potential, ±2 kJ/mol)**

C=CCOC(C=C)c1ccncc1 + hydrogen bromide (Br) -> Brc1ccncc1 + C=CCOCC=C; broken C-C in C=CCOC(C=C)c1ccncc1 351.5, Br-H in hydrogen bromide (Br) 364.7; formed C-Br in Brc1ccncc1 339.1, C-H in C=CCOCC=C 336.2; ΔH 716.2 - 675.3 = 40.9 kJ/mol

CSN1CC1C1CC1 + chloromethane (CCl) -> methylcyclopropane (CC1CC1) + CSN1CC1Cl; broken C-C in CSN1CC1C1CC1 437.8, C-Cl in chloromethane (CCl) 349.7; formed C-C in methylcyclopropane (CC1CC1) 412.3, C-Cl in CSN1CC1Cl 365.0; ΔH 787.5 - 777.3 = 10.2 kJ/mol

OCCC1C=COC=C1 + methane (C) -> ethanol (CCO) + CC1C=COC=C1; broken C-C in OCCC1C=COC=C1 365.8, C-H in methane (C) 438.0; formed C-C in ethanol (CCO) 363.9, C-H in CC1C=COC=C1 427.8; ΔH 803.8 - 791.7 = 12.1 kJ/mol